Conformers, computed (gas phase, atoms numbered as in the SMILES, hydrogens last, ±0.004 eV):

C[S@@](=O)[C@H]1C(=O)NC(=O)[C@@H]1C(N)=O:

| conformer | shape | energy above the lowest (eV) |
| --- | --- | --- |
| 1 | C1-S2-C4-C5 170°; C8-C10-C11-N12 43°; C10-C11-N12-H20 -13°; hydrogen bond N12-H···O9 2.08 Å | 0.000 |
| 2 | C1-S2-C4-C5 85°; C8-C10-C11-N12 55°; C10-C11-N12-H20 -16°; hydrogen bond N12-H···O9 2.21 Å | 0.095 |
| 3 | C1-S2-C4-C5 78°; C8-C10-C11-N12 161°; C10-C11-N12-H20 13°; hydrogen bond N12-H···O3 2.10 Å | 0.139 |

C[S@@](=O)[C@@H]1C(=O)NC(=O)[C@@H]1[C@@H]1CO1:

| conformer | shape | energy above the lowest (eV) |
| --- | --- | --- |
| 1 | C1-S2-C4-C5 -60°; C8-C10-C11-C12 165° | 0.000 |
| 2 | C1-S2-C4-C5 50°; C8-C10-C11-C12 34° | 0.008 |
| 3 | C1-S2-C4-C5 -75°; C8-C10-C11-C12 28° | 0.067 |
| 4 | C1-S2-C4-C5 -66°; C8-C10-C11-C12 -77° | 0.111 |
| 5 | C1-S2-C4-C5 55°; C8-C10-C11-C12 155° | 0.139 |

C[S@@](=O)[C@@H]1C(=O)NC(=O)[C@H]1[C@H]1CO1:

| conformer | shape | energy above the lowest (eV) |
| --- | --- | --- |
| 1 | C1-S2-C4-C5 49°; C8-C10-C11-C12 -23° | 0.000 |
| 2 | C1-S2-C4-C5 -64°; C8-C10-C11-C12 85° | 0.000 |
| 3 | C1-S2-C4-C5 -63°; C8-C10-C11-C12 -23° | 0.003 |
| 4 | C1-S2-C4-C5 47°; C8-C10-C11-C12 81° | 0.074 |
| 5 | C1-S2-C4-C5 48°; C8-C10-C11-C12 -157° | 0.087 |

C[S@@](=O)[C@H]1C(=O)NC(=O)[C@@H]1[C@@H]1CO1:

| conformer | shape | energy above the lowest (eV) |
| --- | --- | --- |
| 1 | C1-S2-C4-C5 77°; C8-C10-C11-C12 20° | 0.000 |
| 2 | C1-S2-C4-C5 172°; C8-C10-C11-C12 -81° | 0.027 |
| 3 | C1-S2-C4-C5 172°; C8-C10-C11-C12 19° | 0.067 |
| 4 | C1-S2-C4-C5 83°; C8-C10-C11-C12 -82° | 0.076 |
| 5 | C1-S2-C4-C5 77°; C8-C10-C11-C12 157° | 0.094 |

C[S@@](=O)[C@H]1C(=O)NC(=O)[C@@H]1[C@H]1CO1:

| conformer | shape | energy above the lowest (eV) |
| --- | --- | --- |
| 1 | C1-S2-C4-C5 76°; C8-C10-C11-C12 -161° | 0.000 |
| 2 | C1-S2-C4-C5 168°; C8-C10-C11-C12 93° | 0.069 |
| 3 | C1-S2-C4-C5 172°; C8-C10-C11-C12 -152° | 0.112 |
| 4 | C1-S2-C4-C5 84°; C8-C10-C11-C12 107° | 0.157 |
| 5 | C1-S2-C4-C5 75°; C8-C10-C11-C12 -16° | 0.214 |

C[S@@](=O)[C@@H]1C(=O)NC(=O)[C@@H]1CN:

| conformer | shape | energy above the lowest (eV) |
| --- | --- | --- |
| 1 | C1-S2-C4-C5 -65°; C8-C10-C11-N12 72°; C10-C11-N12-H21 177° | 0.000 |
| 2 | C1-S2-C4-C5 -66°; C8-C10-C11-N12 173°; C10-C11-N12-H21 85° | 0.016 |
| 3 | C1-S2-C4-C5 -64°; C8-C10-C11-N12 -50°; C10-C11-N12-H21 -88°; hydrogen bond N12-H···O3 2.05 Å | 0.037 |
| 4 | C1-S2-C4-C5 -64°; C8-C10-C11-N12 67°; C10-C11-N12-H21 -56° | 0.046 |
| 5 | C1-S2-C4-C5 -68°; C8-C10-C11-N12 -42°; C10-C11-N12-H21 -53°; hydrogen bond N12-H···O3 2.18 Å | 0.046 |